Vibrations, computed (gas phase, harmonic)

O/N=C/c1cnno1, C3H3N3O2:

Vibrational wavenumbers, cm⁻¹: 78, 146, 156, 369, 413, 429, 443, 660, 680, 701, 829, 831, 942, 980, 1017, 1056, 1113, 1233, 1286, 1356, 1414, 1460, 1620, 1674, 3162, 3309, 3834
Zero-point energy: 44.6 kcal/mol
Entropy at 298.15 K (vibrations below 60 cm^-1 counted as 60): 346.7 J/(mol K)
Rotational constants (GHz): 8.757, 1.121, 0.994

O/N=C/c1conc1O, C4H4N2O3:

Vibrational wavenumbers, cm⁻¹: 118, 151, 170, 302, 371, 380, 418, 427, 512, 576, 620, 724, 735, 828, 852, 908, 935, 961, 1024, 1169, 1259, 1279, 1310, 1346, 1448, 1504, 1581, 1657, 1717, 3147, 3267, 3642, 3839
Zero-point energy: 56.0 kcal/mol
Entropy at 298.15 K (vibrations below 60 cm^-1 counted as 60): 359.5 J/(mol K)
Rotational constants (GHz): 3.919, 1.104, 0.861